Bond strengths (calculated, isolated molecules, 298.15 K, some bonds left out, ±0.02 eV)

COC1CCC(N)CC1

| bond | radicals formed | bond dissociation enthalpy (eV) |
| --- | --- | --- |
| C-O | [CH3] + NC1CCC([O])CC1 | 3.617 |
| C-O | C[O] + NC1CC[CH]CC1 | 3.755 |
| C-N | COC1CC[CH]CC1 + [NH2] | 3.766 |
| C-H | [CH2]OC1CCC(N)CC1 + [H] | 4.135 |
| C-H | CO[C]1CCC(N)CC1 + [H] | 4.126 |
| C-H | COC1[CH]CC(N)CC1 + [H] | 4.308 |
| C-H | COC1C[CH]C(N)CC1 + [H] | 4.316 |
| C-H | COC1CC[C](N)CC1 + [H] | 3.959 |
| N-H | COC1CCC([NH])CC1 + [H] | 4.369 |

C=CS(=O)(=O)CCSC

| bond | radicals formed | bond dissociation enthalpy (eV) |
| --- | --- | --- |
| C-S | [CH]=C + CSCC[S](=O)=O | 3.453 |
| C-S | C=C[S](=O)=O + [CH2]CSC | 3.072 |
| C-C | [CH2]S(=O)(=O)C=C + [CH2]SC | 3.666 |
| C-S | [CH2]CS(=O)(=O)C=C + C[S] | 3.121 |
| C-S | C=CS(=O)(=O)CC[S] + [CH3] | 3.220 |
| C-H | [CH]=CS(=O)(=O)CCSC + [H] | 4.817 |
| C-H | C=[C]S(=O)(=O)CCSC + [H] | 4.830 |
| C-H | C=CS(=O)(=O)[CH]CSC + [H] | 4.255 |
| C-H | C=CS(=O)(=O)C[CH]SC + [H] | 3.950 |
| C-H | [CH2]SCCS(=O)(=O)C=C + [H] | 4.072 |

COC(=O)C(O)[N+](=O)[O-]

| bond | radicals formed | bond dissociation enthalpy (eV) |
| --- | --- | --- |
| C-O | [CH3] + [O]C(=O)C(O)[N+](=O)[O-] | 4.031 |
| C-O | C[O] + O=[C]C(O)[N+](=O)[O-] | 4.454 |
| C-C | CO[C]=O + O=[N+]([O-])[CH]O | 3.321 |
| C-O | COC(=O)[CH][N+](=O)[O-] + [OH] | 4.201 |
| C-H | [CH2]OC(=O)C(O)[N+](=O)[O-] + [H] | 4.372 |
| C-H | COC(=O)[C](O)[N+](=O)[O-] + [H] | 3.938 |
| O-H | COC(=O)C([O])[N+](=O)[O-] + [H] | 4.816 |
| C-N | COC(=O)[CH]O + O=[N+][O-] | 1.888 |

CCOC(=O)C(O)C#N

| bond | radicals formed | bond dissociation enthalpy (eV) |
| --- | --- | --- |
| C-C | [CH3] + [CH2]OC(=O)C(O)C#N | 3.995 |
| C-O | [CH2]C + N#CC(O)C([O])=O | 4.154 |
| C-O | CC[O] + N#CC(O)[C]=O | 4.504 |
| C-C | CCO[C]=O + N#C[CH]O | 3.386 |
| C-O | CCOC(=O)[CH]C#N + [OH] | 3.606 |
| C-C | CCOC(=O)[CH]O + [C]#N | 4.288 |
| C-H | [CH2]COC(=O)C(O)C#N + [H] | 4.468 |
| C-H | C[CH]OC(=O)C(O)C#N + [H] | 4.288 |
| C-H | CCOC(=O)[C](O)C#N + [H] | 3.554 |
| O-H | CCOC(=O)C([O])C#N + [H] | 4.869 |

CCC(Br)OC

| bond | radicals formed | bond dissociation enthalpy (eV) |
| --- | --- | --- |
| C-C | [CH3] + [CH2]C(Br)OC | 3.826 |
| C-C | [CH2]C + CO[CH]Br | 3.874 |
| C-Br | CC[CH]OC + [Br] | 3.081 |
| C-O | CC[CH]Br + C[O] | 3.866 |
| C-O | CCC([O])Br + [CH3] | 3.690 |
| C-H | [CH2]CC(Br)OC + [H] | 4.411 |
| C-H | CC[C](Br)OC + [H] | 4.160 |
| C-H | [CH2]OC(Br)CC + [H] | 4.265 |

C#CO

| bond | radicals formed | bond dissociation enthalpy (eV) |
| --- | --- | --- |
| C-O | [C]#C + [OH] | 5.309 |
| C-H | [C]#CO + [H] | 5.537 |
| O-H | C#C[O] + [H] | 3.127 |

O=C([SiH3])C=CCO

| bond | radicals formed | bond dissociation enthalpy (eV) |
| --- | --- | --- |
| C-Si | O=[C]C=CCO + [SiH3] | 3.070 |
| C-C | O=[C][SiH3] + [CH]=CCO | 3.831 |
| C-C | [CH]=CC(=O)[SiH3] + [CH2]O | 4.228 |
| C-O | [CH2]C=CC(=O)[SiH3] + [OH] | 3.309 |
| Si-H | O=C([SiH2])C=CCO + [H] | 3.868 |
| C-H | O=C([SiH3])[C]=CCO + [H] | 4.749 |
| C-H | O=C([SiH3])C=[C]CO + [H] | 4.653 |
| C-H | O=C([SiH3])C=C[CH]O + [H] | 3.284 |
| O-H | [O]CC=CC(=O)[SiH3] + [H] | 4.589 |